Calculated bond strengths (gas phase, 298.15 K, machine-learned potential, ±0.02 eV)

O=CC1CCN(S)C(=O)C1

bond,radicals formed,bond dissociation enthalpy (eV)
C-C,[CH]=O + O=C1C[CH]CCN1S,3.541
N-S,O=CC1CC[N]C(=O)C1 + [SH],2.988
C-H,O=[C]C1CCN(S)C(=O)C1 + [H],3.893
C-H,O=C[C]1CCN(S)C(=O)C1 + [H],3.781
C-H,O=CC1[CH]CN(S)C(=O)C1 + [H],4.341
C-H,O=CC1C[CH]N(S)C(=O)C1 + [H],3.990
S-H,O=CC1CCN([S])C(=O)C1 + [H],3.304
C-H,O=CC1[CH]C(=O)N(S)CC1 + [H],4.055

O=CC1CCN(c2ccccc2)C(=O)C1

bond,radicals formed,bond dissociation enthalpy (eV)
C-C,[CH]=O + O=C1C[CH]CCN1c1ccccc1,3.496
C-N,O=CC1CC[N]C(=O)C1 + [c]1ccccc1,4.540
C-H,O=[C]C1CCN(c2ccccc2)C(=O)C1 + [H],3.889
C-H,O=C[C]1CCN(c2ccccc2)C(=O)C1 + [H],3.745
C-H,O=CC1[CH]CN(c2ccccc2)C(=O)C1 + [H],4.309
C-H,O=CC1C[CH]N(c2ccccc2)C(=O)C1 + [H],3.936
C-H,O=CC1CCN(c2[c]cccc2)C(=O)C1 + [H],4.865
C-H,O=CC1CCN(c2c[c]ccc2)C(=O)C1 + [H],4.885
C-H,O=CC1CCN(c2cc[c]cc2)C(=O)C1 + [H],4.911
C-H,O=CC1[CH]C(=O)N(c2ccccc2)CC1 + [H],4.029

O=CN1CCC(C(=O)O)CC1=O

bond,radicals formed,bond dissociation enthalpy (eV)
C-N,[CH]=O + O=C1CC(C(=O)O)CC[N]1,4.317
C-C,O=CN1CC[CH]CC1=O + O=[C]O,3.884
C-O,O=[C]C1CCN(C=O)C(=O)C1 + [OH],4.768
C-H,O=[C]N1CCC(C(=O)O)CC1=O + [H],4.222
C-H,O=CN1[CH]CC(C(=O)O)CC1=O + [H],4.048
C-H,O=CN1C[CH]C(C(=O)O)CC1=O + [H],4.320
C-H,O=CN1CC[C](C(=O)O)CC1=O + [H],3.910
O-H,[O]C(=O)C1CCN(C=O)C(=O)C1 + [H],4.802
C-H,O=CN1CCC(C(=O)O)[CH]C1=O + [H],4.051

O=CN1CCC(C(F)(F)F)CC1=O

bond,radicals formed,bond dissociation enthalpy (eV)
C-N,[CH]=O + O=C1CC(C(F)(F)F)CC[N]1,4.316
C-C,O=CN1CC[CH]CC1=O + F[C](F)F,4.240
C-F,O=CN1CCC([C](F)F)CC1=O + [F],5.531
C-H,O=[C]N1CCC(C(F)(F)F)CC1=O + [H],4.225
C-H,O=CN1[CH]CC(C(F)(F)F)CC1=O + [H],4.068
C-H,O=CN1C[CH]C(C(F)(F)F)CC1=O + [H],4.339
C-H,O=CN1CC[C](C(F)(F)F)CC1=O + [H],4.290
C-H,O=CN1CCC(C(F)(F)F)[CH]C1=O + [H],4.076